Calculated enthalpies of homolysis of CCOC1CC(C(=O)N(C(=O)O)c2cc[nH]n2)(C(F)(F)F)OC1N (gas phase, 298.15 K, machine-learned potential, ±0.8 kcal/mol)

bond: radicals formed, enthalpy of homolysis (kcal/mol)
C-F: CCOC1CC([C](F)F)(C(=O)N(C(=O)O)c2cc[nH]n2)OC1N + [F], 125.8
C-H: CCOC1CC(C(=O)N(C(=O)O)c2[c]c[nH]n2)(C(F)(F)F)OC1N + [H], 122.1
C-H: CCOC1CC(C(=O)N(C(=O)O)c2c[c][nH]n2)(C(F)(F)F)OC1N + [H], 120.5
O-H: CCOC1CC(C(=O)N(C([O])=O)c2cc[nH]n2)(C(F)(F)F)OC1N + [H], 111.4
C-O: CCOC1CC(C(=O)N([C]=O)c2cc[nH]n2)(C(F)(F)F)OC1N + [OH], 111.3
C-N: CCOC1CC(C(=O)[N]C(=O)O)(C(F)(F)F)OC1N + [c]1cc[nH]n1, 108.6
N-H: CCOC1CC(C(=O)N(C(=O)O)c2cc[nH]n2)(C(F)(F)F)OC1[NH] + [H], 103.1
C-H: CCOC1[CH]C(C(=O)N(C(=O)O)c2cc[nH]n2)(C(F)(F)F)OC1N + [H], 101.9
C-H: [CH2]COC1CC(C(=O)N(C(=O)O)c2cc[nH]n2)(C(F)(F)F)OC1N + [H], 101.4
C-H: CCOC1CC(C(=O)N(C(=O)O)c2cc[nH]n2)(C(F)(F)F)O[C]1N + [H], 99.3
N-H: CCOC1CC(C(=O)N(C(=O)O)C2=N[N]C=C2)(C(F)(F)F)OC1N + [H], 97.8
C-H: C[CH]OC1CC(C(=O)N(C(=O)O)c2cc[nH]n2)(C(F)(F)F)OC1N + [H], 97.5
C-H: CCO[C]1CC(C(=O)N(C(=O)O)c2cc[nH]n2)(C(F)(F)F)OC1N + [H], 94.1
C-N: CCOC1[CH]OC(C(=O)N(C(=O)O)c2cc[nH]n2)(C(F)(F)F)C1 + [NH2], 93.1
C-O: [CH2]C + NC1OC(C(=O)N(C(=O)O)c2cc[nH]n2)(C(F)(F)F)CC1[O], 86.7
C-C: [CH3] + [CH2]OC1CC(C(=O)N(C(=O)O)c2cc[nH]n2)(C(F)(F)F)OC1N, 86.6
C-O: CC[O] + NC1[CH]CC(C(=O)N(C(=O)O)c2cc[nH]n2)(C(F)(F)F)O1, 83.7
C-N: CCOC1CC(C(=O)[N]c2cc[nH]n2)(C(F)(F)F)OC1N + O=[C]O, 83.7
C-N: CCOC1CC([C]=O)(C(F)(F)F)OC1N + O=C(O)[N]c1cc[nH]n1, 79.2
C-C: CCOC1C[C](C(F)(F)F)OC1N + O=[C]N(C(=O)O)c1cc[nH]n1, 75.3
C-C: CCOC1C[C](C(=O)N(C(=O)O)c2cc[nH]n2)OC1N + F[C](F)F, 74.1